Calculated proton affinities of C=CCC(C=C)OCC=CF (isolated molecules, 298.15 K, machine-learned potential, ±0.5 kcal/mol)

| ion formed | atom | proton affinity (kcal/mol) |
| --- | --- | --- |
| C=CCC(C=C)[OH+]CC=CF | O | 206.4 |